## Heats of reaction, calculated (gas phase, 298.15 K, from a machine-learned potential, ±3 kJ/mol)

reaction	type	heat of reaction (kJ/mol)	ΔG (kJ/mol)	log10 K
O=CC=Cc1ccccc1 + methanol, CO -> COC(O)C=Cc1ccccc1	addition of methanol to the carbonyl group	-30	23	-4.0
O=CC=Cc1ccccc1 + hydroxylamine, NO -> ON=CC=Cc1ccccc1 + water, O	oxime formation	-57	-51	8.9
O=CC=Cc1ccccc1 + water, O -> O=CCC(O)c1ccccc1	addition of water to the C=C bond	-23	25	-4.5
O=CC=Cc1ccccc1 + methane, C -> formaldehyde, C=O + CC=Cc1ccccc1	exchange of groups with methane	56	50	-8.8
O=CC=Cc1ccccc1 + bromine, BrBr -> O=CC(Br)C(Br)c1ccccc1	addition of bromine to the C=C bond	-82	-34	6.0
O=CC=Cc1ccccc1 + methylamine, CN -> CN=CC=Cc1ccccc1 + water, O	imine formation with methylamine	-23	-18	3.1
O=CC=Cc1ccccc1 + 1,3-butadiene, C=CC=C -> O=CC1CC=CCC1c1ccccc1	Diels-Alder reaction with 1,3-butadiene	-139	-75	13.2
O=CC=Cc1ccccc1 + hydrogen, [H][H] -> OCC=Cc1ccccc1	hydrogenation of the C=O bond	-55	-19	3.4
NC(=O)c1ccc2ccc([N+](=O)[O-])nc2c1 + chlorine, ClCl -> NC(=O)c1cc(Cl)c2ccc([N+](=O)[O-])nc2c1 + hydrogen chloride, Cl	chlorination of the aromatic ring	-118	-115	20.2
NC(=O)c1ccc2ccc([N+](=O)[O-])nc2c1 + methane, C -> Cc1ccc2ccc([N+](=O)[O-])nc2c1 + formamide, NC=O	exchange of groups with methane	30	18	-3.1
NC(=O)c1ccc2ccc([N+](=O)[O-])nc2c1 + water, O -> ammonia, N + O=C(O)c1ccc2ccc([N+](=O)[O-])nc2c1	hydrolysis of the C(=O)-N bond	3	4	-0.7
NC(=O)c1ccc2ccc([N+](=O)[O-])nc2c1 + nitric acid, O[N+](=O)[O-] -> NC(=O)c1ccc2c([N+](=O)[O-])cc([N+](=O)[O-])nc2c1 + water, O	nitration of the aromatic ring with nitric acid	-92	-86	15.1
NC(=O)c1ccc2ccc([N+](=O)[O-])nc2c1 + chlorine, ClCl -> NC(=O)c1ccc2ccc([N+](=O)[O-])nc2c1Cl + hydrogen chloride, Cl	chlorination of the aromatic ring	-101	-98	17.1
NC(=O)c1ccc2ccc([N+](=O)[O-])nc2c1 + 3 hydrogen, [H][H] -> NC(=O)c1ccc2ccc(N)nc2c1 + 2 water, O	reduction of the nitro group with hydrogen	-498	-484	84.7
NC(=O)c1ccc2ccc([N+](=O)[O-])nc2c1 + nitric acid, O[N+](=O)[O-] -> NC(=O)c1ccc2cc([N+](=O)[O-])c([N+](=O)[O-])nc2c1 + water, O	nitration of the aromatic ring with nitric acid	-80	-73	12.9
COc1cncc(C(F)(F)F)c1 + methane, C -> COc1cncc(C)c1 + fluoroform, FC(F)F	exchange of groups with methane	18	7	-1.3
COc1cncc(C(F)(F)F)c1 + nitric acid, O[N+](=O)[O-] -> COc1cc(C(F)(F)F)cnc1[N+](=O)[O-] + water, O	nitration of the aromatic ring with nitric acid	-98	-94	16.5
COc1cncc(C(F)(F)F)c1 + chlorine, ClCl -> COc1cncc(C(F)(F)F)c1Cl + hydrogen chloride, Cl	chlorination of the aromatic ring	-102	-99	17.3
COc1cncc(C(F)(F)F)c1 + nitric acid, O[N+](=O)[O-] -> COc1cncc(C(F)(F)F)c1[N+](=O)[O-] + water, O	nitration of the aromatic ring with nitric acid	-75	-69	12.2
COc1cncc(C(F)(F)F)c1 + chlorine, ClCl -> COc1cc(C(F)(F)F)cnc1Cl + hydrogen chloride, Cl	chlorination of the aromatic ring	-122	-119	20.9
COc1cncc(C(F)(F)F)c1 + chlorine, ClCl -> FC(F)(F)c1cncc(OCCl)c1 + hydrogen chloride, Cl	chlorination of a saturated carbon	-122	-119	20.8
N#Cc1ccc2ccc(Cl)cc2n1 + nitric acid, O[N+](=O)[O-] -> N#Cc1ccc2ccc(Cl)c([N+](=O)[O-])c2n1 + water, O	nitration of the aromatic ring with nitric acid	-82	-77	13.6
N#Cc1ccc2ccc(Cl)cc2n1 + chlorine, ClCl -> N#Cc1nc2cc(Cl)ccc2cc1Cl + hydrogen chloride, Cl	chlorination of the aromatic ring	-110	-108	18.8
N#Cc1ccc2ccc(Cl)cc2n1 + nitric acid, O[N+](=O)[O-] -> N#Cc1ccc2c([N+](=O)[O-])cc(Cl)cc2n1 + water, O	nitration of the aromatic ring with nitric acid	-100	-94	16.5
N#Cc1ccc2ccc(Cl)cc2n1 + methane, C -> hydrogen cyanide, C#N + Cc1ccc2ccc(Cl)cc2n1	exchange of groups with methane	15	10	-1.8
N#Cc1ccc2ccc(Cl)cc2n1 + chlorine, ClCl -> N#Cc1ccc2c(Cl)cc(Cl)cc2n1 + hydrogen chloride, Cl	chlorination of the aromatic ring	-117	-115	20.1
N#Cc1ccc2ccc(Cl)cc2n1 + water, O -> NC(=O)c1ccc2ccc(Cl)cc2n1	addition of water to the C≡N bond	-105	-57	10.0
CCCc1cccc(C#N)c1 + chlorine, ClCl -> CCCc1cccc(C#N)c1Cl + hydrogen chloride, Cl	chlorination of the aromatic ring	-116	-113	19.8
CCCc1cccc(C#N)c1 + methane, C -> hydrogen cyanide, C#N + CCCc1cccc(C)c1	exchange of groups with methane	40	35	-6.1
CCCc1cccc(C#N)c1 + nitric acid, O[N+](=O)[O-] -> CCCc1ccc([N+](=O)[O-])c(C#N)c1 + water, O	nitration of the aromatic ring with nitric acid	-101	-94	16.5
CCCc1cccc(C#N)c1 + chlorine, ClCl -> CC(Cl)Cc1cccc(C#N)c1 + hydrogen chloride, Cl	chlorination of a saturated carbon	-131	-127	22.2
CCCc1cccc(C#N)c1 + chlorine, ClCl -> CCCc1cc(C#N)ccc1Cl + hydrogen chloride, Cl	chlorination of the aromatic ring	-123	-119	20.9
CCCc1cccc(C#N)c1 + nitric acid, O[N+](=O)[O-] -> CCCc1cccc(C#N)c1[N+](=O)[O-] + water, O	nitration of the aromatic ring with nitric acid	-95	-88	15.5
CCCc1cccc(C#N)c1 + chlorine, ClCl -> CCC(Cl)c1cccc(C#N)c1 + hydrogen chloride, Cl	chlorination of a saturated carbon	-124	-119	20.9
CCCc1cccc(C#N)c1 + water, O -> CCCc1cccc(C(N)=O)c1	addition of water to the C≡N bond	-72	-24	4.2
COCC(=O)Nc1cccc(C=O)c1 + methane, C -> CCOC + O=CNc1cccc(C=O)c1	exchange of groups with methane	39	30	-5.3
COCC(=O)Nc1cccc(C=O)c1 + chlorine, ClCl -> O=Cc1cccc(NC(=O)COCCl)c1 + hydrogen chloride, Cl	chlorination of a saturated carbon	-129	-124	21.6
COCC(=O)Nc1cccc(C=O)c1 + chlorine, ClCl -> COCC(=O)Nc1ccc(Cl)c(C=O)c1 + hydrogen chloride, Cl	chlorination of the aromatic ring	-114	-111	19.5
COCC(=O)Nc1cccc(C=O)c1 + methylamine, CN -> CN=Cc1cccc(NC(=O)COC)c1 + water, O	imine formation with methylamine	-21	-15	2.6
COCC(=O)Nc1cccc(C=O)c1 + nitric acid, O[N+](=O)[O-] -> COCC(=O)Nc1cc(C=O)cc([N+](=O)[O-])c1 + water, O	nitration of the aromatic ring with nitric acid	-120	-114	19.9
COCC(=O)Nc1cccc(C=O)c1 + nitric acid, O[N+](=O)[O-] -> COCC(=O)Nc1ccc([N+](=O)[O-])c(C=O)c1 + water, O	nitration of the aromatic ring with nitric acid	-106	-99	17.4
COCC(=O)Nc1cccc(C=O)c1 + hydrogen cyanide, C#N -> COCC(=O)Nc1cccc(C(O)C#N)c1	addition of hydrogen cyanide to the carbonyl group	-36	11	-1.9
COCC(=O)Nc1cccc(C=O)c1 + hydroxylamine, NO -> COCC(=O)Nc1cccc(C=NO)c1 + water, O	oxime formation	-51	-46	8.1
CC(=O)NC1CCC(C(C)C)CC1 + methane, C -> ethane, CC + CC(C)C1CCC(NC=O)CC1	exchange of groups with methane	36	35	-6.2
CC(=O)NC1CCC(C(C)C)CC1 + water, O -> acetic acid, CC(=O)O + CC(C)C1CCC(N)CC1	hydrolysis of the C(=O)-N bond	24	19	-3.4
CC(=O)NC1CCC(C(C)C)CC1 + chlorine, ClCl -> CC(=O)NC1CCC(Cl)(C(C)C)CC1 + hydrogen chloride, Cl	chlorination of a saturated carbon	-142	-137	24.0
CC(=O)NC1CCC(C(C)C)CC1 + chlorine, ClCl -> CC(=O)NC1(Cl)CCC(C(C)C)CC1 + hydrogen chloride, Cl	chlorination of a saturated carbon	-130	-124	21.7
c1cc2c(cn1)CCNC1CCCCCCC21 + nitric acid, O[N+](=O)[O-] -> O=[N+]([O-])c1cncc2c1C1CCCCCCC1NCC2 + water, O	nitration of the aromatic ring with nitric acid	-113	-106	18.6
c1cc2c(cn1)CCNC1CCCCCCC21 + nitric acid, O[N+](=O)[O-] -> O=[N+]([O-])c1nccc2c1CCNC1CCCCCCC21 + water, O	nitration of the aromatic ring with nitric acid	-112	-105	18.4
c1cc2c(cn1)CCNC1CCCCCCC21 + chlorine, ClCl -> Clc1cc2c(cn1)CCNC1CCCCCCC21 + hydrogen chloride, Cl	chlorination of the aromatic ring	-132	-130	22.7
c1cc2c(cn1)CCNC1CCCCCCC21 + chlorine, ClCl -> Clc1cncc2c1C1CCCCCCC1NCC2 + hydrogen chloride, Cl	chlorination of the aromatic ring	-123	-120	21.0
c1cc2c(cn1)CCNC1CCCCCCC21 + chlorine, ClCl -> ClC1CCCCC2NCCc3cnccc3C2C1 + hydrogen chloride, Cl	chlorination of a saturated carbon	-137	-133	23.3
c1cc2c(cn1)CCNC1CCCCCCC21 + chlorine, ClCl -> ClC1CCCCCC2NCCc3cnccc3C12 + hydrogen chloride, Cl	chlorination of a saturated carbon	-126	-122	21.3